Reaction enthalpies from bond strengths, calculated (isolated molecules, 298.15 K, bond dissociation enthalpies in kcal/mol, ±0.5 kcal/mol)

CC(=O)NCC(=N)N + water (O) → N=C(N)CO + acetamide (CC(N)=O): ΔH 8.9 kcal/mol
  broken: C-N in CC(=O)NCC(=N)N 90.9, O-H in water (O) 118.6
  formed: C-O in N=C(N)CO 89.0, N-H in acetamide (CC(N)=O) 111.6

N#CCCC(=N)N + water (O) → N#CC(O)CC(=N)N + hydrogen ([H][H]): ΔH 19.4 kcal/mol
  broken: C-H in N#CCCC(=N)N 93.6, O-H in water (O) 118.6
  formed: C-O in N#CC(O)CC(=N)N 88.7, H-H in hydrogen ([H][H]) 104.1

N=C(N)CB(O)O + chlorine (ClCl) → hydrogen chloride (Cl) + N=C(N)C(Cl)B(O)O: ΔH -28.4 kcal/mol
  broken: H-C in N=C(N)CB(O)O 92.8, Cl-Cl in chlorine (ClCl) 57.8
  formed: H-Cl in hydrogen chloride (Cl) 103.0, C-Cl in N=C(N)C(Cl)B(O)O 76.0